Reaction enthalpies from bond strengths (computed, gas phase, 298.15 K, bond dissociation enthalpies in kcal/mol, ±0.6 kcal/mol):

CN=C(Cc1ccc([N+](=O)[O-])cc1)OC + ClCl → CN=C(Cc1ccc([N+](=O)[O-])c(Cl)c1)OC + Cl
Broken: C-H in CN=C(Cc1ccc([N+](=O)[O-])cc1)OC 115.4, Cl-Cl in ClCl 57.8
Formed: C-Cl in CN=C(Cc1ccc([N+](=O)[O-])c(Cl)c1)OC 92.3, H-Cl in Cl 103.0
ΔH = 173.2 - 195.3 = -22.1 kcal/mol

C=CC(N)C(=O)NCC1CC1 + F → NF + C=CCC(=O)NCC1CC1
Broken: N-C in C=CC(N)C(=O)NCC1CC1 71.9, F-H in F 136.3
Formed: N-F in NF 69.7, C-H in C=CCC(=O)NCC1CC1 83.4
ΔH = 208.2 - 153.1 = 55.1 kcal/mol

O=[N+]([O-])c1nc(S(=O)(=O)c2ccccc2C(F)(F)F)c[nH]1 + Cl → O=[N+]([O-])c1nc(S(=O)(=O)c2ccc(Cl)cc2C(F)(F)F)c[nH]1 + [H][H]
Broken: C-H in O=[N+]([O-])c1nc(S(=O)(=O)c2ccccc2C(F)(F)F)c[nH]1 113.6, Cl-H in Cl 103.0
Formed: C-Cl in O=[N+]([O-])c1nc(S(=O)(=O)c2ccc(Cl)cc2C(F)(F)F)c[nH]1 96.5, H-H in [H][H] 104.1
ΔH = 216.6 - 200.6 = 16.0 kcal/mol